## Conformers of CCOc1ccnc(N)c1NO, calculated (isolated molecules, atoms numbered as in the SMILES, hydrogens last, ±0.1 kcal/mol)

| conformer | shape | energy above the lowest (kcal/mol) |
| --- | --- | --- |
| 1 | C1-C2-O3-C4 -180°; C2-O3-C4-C5 -1°; N7-C8-N9-H20 -153°; C8-C10-N11-O12 88°; C10-N11-O12-H23 -111° | 0.00 |
| 2 | C1-C2-O3-C4 -180°; C2-O3-C4-C5 -1°; N7-C8-N9-H20 -147°; C8-C10-N11-O12 -62°; C10-N11-O12-H23 143°; hydrogen bond N9-H···O12 2.19 Å | 0.46 |
| 3 | C1-C2-O3-C4 179°; C2-O3-C4-C5 1°; N7-C8-N9-H20 15°; C8-C10-N11-O12 67°; C10-N11-O12-H23 49°; hydrogen bond N9-H···O12 2.26 Å | 1.03 |
| 4 | C1-C2-O3-C4 79°; C2-O3-C4-C5 3°; N7-C8-N9-H20 -19°; C8-C10-N11-O12 88°; C10-N11-O12-H23 -108° | 1.05 |
| 5 | C1-C2-O3-C4 78°; C2-O3-C4-C5 5°; N7-C8-N9-H20 157°; C8-C10-N11-O12 67°; C10-N11-O12-H23 49°; hydrogen bond N9-H···O12 2.25 Å | 1.97 |